**Tautomers, computed (gas phase, 298.15 K, from a machine-learned potential, ±2 kJ/mol)**

| tautomer A | tautomer B | ΔH (A to B) (kJ/mol) | ΔG (A to B) (kJ/mol) |
| --- | --- | --- | --- |
| O=C(O)C1CCC(Br)CC1 | OC(O)=C1CCC(Br)CC1 | 106.9 | 104.6 |
| OCCc1ncccc1C(O)Cn1ncnn1 | OCC=C1NC=CC=C1C(O)Cn1ncnn1 | 75.9 | 73.5 |
| COC(=O)C(O)C(=O)OC[N+](=O)[O-] | COC(=O)C(=O)C(O)OC=[N+]([O-])O | 133.1 | 131.5 |
| COC(=O)C(O)C(=O)OC[N+](=O)[O-] | COC(=O)C(O)=C(O)OC=[N+]([O-])O | 127.4 | 127.0 |
| COC(=O)C(O)C(=O)OC[N+](=O)[O-] | COC(O)C(=O)C(=O)OC[N+](=O)[O-] | 86.8 | 85.5 |
| COC(=O)C(O)C(=O)OC[N+](=O)[O-] | COC(=O)C(O)=C(O)OC[N+](=O)[O-] | 59.4 | 61.3 |
| O=C(O)C1CCCC(S)C1 | OC(O)=C1CCCC(S)C1 | 105.0 | 102.2 |